Conformers, calculated (gas phase, atoms numbered as in the SMILES, hydrogens last, ±0.004 eV):

**NS(=O)(=O)c1c[nH]cc1C(=O)Nc1nn[nH]n1**

| conformer | shape | ΔE (eV) |
| --- | --- | --- |
| 1 | H18-N1-S2-O3 0°; N1-S2-C5-C6 124°; C8-C9-C10-O11 -27°; C9-C10-N12-C13 152°; C10-N12-C13-N14 -118°; hydrogen bond N12-H···O3 1.90 Å | 0.000 |
| 2 | H18-N1-S2-O3 -57°; N1-S2-C5-C6 123°; C8-C9-C10-O11 -147°; C9-C10-N12-C13 -178°; C10-N12-C13-N14 -168°; hydrogen bond N1-H···O11 2.03 Å | 0.028 |
| 3 | H18-N1-S2-O3 -58°; N1-S2-C5-C6 117°; C8-C9-C10-O11 -138°; C9-C10-N12-C13 25°; C10-N12-C13-N14 -64°; hydrogen bond N1-H···O11 2.04 Å | 0.084 |
| 4 | H18-N1-S2-O3 -41°; N1-S2-C5-C6 117°; C8-C9-C10-O11 -149°; C9-C10-N12-C13 -179°; C10-N12-C13-N14 -165°; hydrogen bond N1-H···O11 2.12 Å | 0.102 |
| 5 | H18-N1-S2-O3 170°; N1-S2-C5-C6 118°; C8-C9-C10-O11 -139°; C9-C10-N12-C13 35°; C10-N12-C13-N14 162°; hydrogen bond N1-H···O11 2.06 Å | 0.105 |

**C#C/C=C/C=C/C=C/P(C)C**

| conformer | shape | ΔE (eV) |
| --- | --- | --- |
| 1 | C3-C4-C5-C6 180°; C5-C6-C7-C8 180°; C7-C8-P9-C10 128° | 0.000 |
| 2 | C3-C4-C5-C6 -179°; C5-C6-C7-C8 -4°; C7-C8-P9-C10 131° | 0.138 |
| 3 | C3-C4-C5-C6 24°; C5-C6-C7-C8 -179°; C7-C8-P9-C10 130° | 0.142 |
| 4 | C3-C4-C5-C6 179°; C5-C6-C7-C8 -24°; C7-C8-P9-C10 -124° | 0.148 |
| 5 | C3-C4-C5-C6 28°; C5-C6-C7-C8 28°; C7-C8-P9-C10 125° | 0.274 |

**C#C/C=C/C=C/C=C\P(C)C**

| conformer | shape | ΔE (eV) |
| --- | --- | --- |
| 1 | C3-C4-C5-C6 180°; C5-C6-C7-C8 -180°; C7-C8-P9-C10 130° | 0.000 |
| 2 | C3-C4-C5-C6 15°; C5-C6-C7-C8 178°; C7-C8-P9-C10 133° | 0.140 |
| 3 | C3-C4-C5-C6 8°; C5-C6-C7-C8 179°; C7-C8-P9-C10 130° | 0.141 |
| 4 | C3-C4-C5-C6 -179°; C5-C6-C7-C8 -25°; C7-C8-P9-C10 -161° | 0.166 |
| 5 | C3-C4-C5-C6 180°; C5-C6-C7-C8 -180°; C7-C8-P9-C10 -52° | 0.202 |

**C#C/C=C/C=C\C=C/P(C)C**

| conformer | shape | ΔE (eV) |
| --- | --- | --- |
| 1 | C3-C4-C5-C6 180°; C5-C6-C7-C8 -180°; C7-C8-P9-C10 131° | 0.000 |
| 2 | C3-C4-C5-C6 36°; C5-C6-C7-C8 -168°; C7-C8-P9-C10 -171° | 0.155 |